**Computed tautomeric equilibria (isolated molecules, 298.15 K, ±0.6 kcal/mol)**

tautomer A	tautomer B	ΔH (A to B) (kcal/mol)	ΔG (A to B) (kcal/mol)	B at equilibrium (%)
CC(C)c1nc(Cl)c[nH]1	CC(C)=C1NC=C(Cl)N1	29.1	27.6	<1
CC(C)c1nc(Cl)c[nH]1	CC(C)c1ncc(Cl)[nH]1	2.1	2.1	3
C=Cc1cc(NC(C)=O)nc(C)n1	C=CC1=CC(N=C(C)O)=NC(=C)N1	28.8	29.9	<1
C=Cc1cc(NC(C)=O)nc(C)n1	C=Cc1cc(NC(=C)O)nc(C)n1	20.1	21.3	<1
C=Cc1cc(NC(C)=O)nc(C)n1	C=CC1=NC(=C)NC(N=C(C)O)=C1	37.4	38.5	<1
C=Cc1cc(NC(C)=O)nc(C)n1	C=CC1=CC(=NC(=C)O)NC(=C)N1	47.1	48.1	<1
CC(=O)OCNCCN	C=C(O)OCNCCN	27.4	27.7	<1
CC(=O)CC(C)(C)C(C)C	CC(O)=CC(C)(C)C(C)C	11.6	11.8	<1
CC(=O)CC(C)(C)C(C)C	C=C(O)CC(C)(C)C(C)C	11.7	12.3	<1
CC(=O)Oc1cnc(OC(C)=O)cn1	C=C(O)Oc1cnc(OC(=C)O)cn1	45.2	47.5	<1
CC(=O)Oc1cnc(OC(C)=O)cn1	C=C(O)Oc1cnc(OC(C)=O)cn1	22.1	23.1	<1